Calculated geometry (isolated molecules, Å, at the energy minimum):

20
C6H10BrFO2
H 0.115 -1.010 -2.784
H 1.663 1.086 -0.960
H -1.185 0.007 -0.911
O 0.226 -0.425 0.526
C 0.593 1.199 -1.145
C -0.648 -1.185 1.190
Br -0.384 0.300 3.587
C -0.105 -0.113 -0.851
O -1.642 -1.674 0.720
H 0.111 2.112 0.753
C 0.071 2.343 -0.310
H 0.462 1.438 -2.201
H 1.431 -1.378 -1.661
H 0.624 3.260 -0.506
C -0.222 -1.374 2.622
F -1.260 2.580 -0.638
H 0.820 -1.667 2.687
C 0.353 -1.242 -1.747
H -0.148 -2.168 -1.478
H -0.874 -2.089 3.105

Structure: C[C@H](CCF)OC(=O)CBr

14
C6H6ClN
C -0.379 0.746 -0.206
Cl -2.462 0.293 1.493
C 1.859 -0.175 0.335
C 3.033 0.091 0.349
C 0.423 -0.459 0.317
H -2.404 1.371 -0.586
N -0.145 -2.554 -1.160
C 0.135 -1.648 -0.499
C -1.874 0.515 -0.181
H 0.092 -0.678 1.334
H -0.121 1.610 0.403
H 4.070 0.314 0.367
H -0.073 0.953 -1.233
H -2.155 -0.378 -0.733

Structure: C#C[C@H](C#N)CCCl

37
C11H22N2OS
C -0.920 0.111 0.340
N -0.453 -0.674 1.455
N -1.557 1.294 0.900
H 0.550 0.111 -2.804
H -1.784 0.140 -2.852
H 2.135 -0.136 -0.136
C 1.669 1.622 1.022
H -0.519 1.646 2.661
C 0.592 2.695 1.169
C -0.735 2.171 1.728
H 1.753 -3.136 -2.688
H 1.693 -1.628 -3.628
S -2.259 -0.751 -0.666
O 0.826 -1.613 -1.749
H 0.589 -2.354 2.053
C 0.241 -1.908 1.123
C 1.136 -2.282 -2.950
H 1.612 0.964 1.889
C -1.510 -0.982 2.413
H 0.429 3.217 0.220
H -1.530 -1.606 -2.786
H -0.417 -2.622 0.614
C -1.382 -0.673 -2.248
H 2.054 1.330 -1.074
H -1.372 3.020 1.981
H 1.093 -1.725 0.482
H -0.250 1.428 -1.122
C 1.571 0.786 -0.256
C 0.098 -0.422 -1.956
C 0.150 0.486 -0.732
H -2.239 -1.688 1.992
H 0.946 3.451 1.875
H -2.034 -0.081 2.710
H -2.017 1.800 0.157
H -1.054 -1.443 3.287
H 2.654 2.091 1.041
H 0.241 -2.639 -3.465

Structure: CO[C@H]1CS[C@]2(N(C)C)NCCCC[C@@H]12

37
C11H22N2OS
N -0.567 1.168 1.248
H 3.709 -0.254 -2.629
H -3.224 -2.290 0.598
H -1.159 -2.976 1.451
S 0.128 2.129 -1.277
C -1.321 2.383 1.542
H 1.302 0.354 1.776
C 1.468 1.096 -1.918
C 3.560 -1.025 -1.869
H 1.353 2.075 1.330
H -0.278 -0.803 -1.449
H -2.054 0.598 -1.535
H 4.120 -0.746 -0.970
H -0.850 3.269 1.095
C -1.170 -1.939 1.111
H -2.194 -2.079 -0.801
C 0.761 1.293 1.824
H 2.374 1.694 -1.988
C 1.608 -0.083 -0.958
C -2.383 -1.709 0.212
H 3.938 -1.970 -2.246
H -2.973 0.097 1.193
H -2.333 2.302 1.162
H 0.937 -1.516 1.223
H 0.650 1.558 2.874
N -2.005 0.723 -0.534
H -3.818 -0.194 -0.316
H 1.214 0.714 -2.907
H 2.222 0.212 -0.100
C 0.201 -0.465 -0.523
O 2.193 -1.213 -1.573
C 0.178 -1.646 0.449
C -2.841 -0.248 0.166
H 0.495 -2.514 -0.130
H -1.284 -1.315 1.998
C -0.607 0.805 -0.149
H -1.348 2.515 2.622

Structure: CO[C@H]1CS[C@@]2(N(C)C)NCCCC[C@H]12

35
C12H12F3N3O3S2
S 4.141 0.513 -2.409
H -1.062 -2.988 -0.064
H -3.682 0.440 0.536
H 0.391 -1.979 -0.250
O 0.725 0.230 3.158
C -0.982 -1.197 1.200
H 2.729 1.281 2.971
C -0.860 0.281 0.770
S -2.705 -1.401 1.769
C -1.371 -1.105 -1.128
C -3.177 0.337 1.496
C 2.907 1.535 -1.843
C 3.700 -0.650 -1.216
H -1.960 2.108 1.092
C 1.154 0.741 2.149
C -0.814 -1.290 -2.522
H -3.864 0.634 2.284
F -1.400 -0.449 -3.386
F -1.045 -2.535 -2.958
C -0.687 -1.969 -0.079
H -2.436 -1.351 -1.191
O 2.343 1.381 2.094
F 0.501 -1.077 -2.595
H -1.781 0.940 -0.973
H -1.528 1.216 2.565
C 2.252 0.934 -0.804
H 2.697 2.497 -2.277
H 4.227 -1.588 -1.136
N 0.522 0.783 0.945
O 0.586 2.576 -0.501
C -1.875 1.116 1.537
N -1.121 0.246 -0.660
H -0.316 -1.442 2.019
N 2.708 -0.312 -0.451
C 1.083 1.541 -0.141

Structure: O=C(O)N(C(=O)c1cscn1)[C@]12CCS[C@H]1C[C@H](C(F)(F)F)N2

35
C12H12F3N3O3S2
C 1.289 -1.025 -0.313
N 1.585 1.838 0.924
H -2.222 -2.518 0.589
O -1.193 1.962 -3.013
H 1.785 -0.958 -1.284
H 0.716 -2.595 1.056
H 1.975 -3.081 -0.102
S 4.087 2.373 0.897
F -3.643 -1.056 2.631
H 2.501 2.238 2.770
C 1.051 1.581 -1.502
H 3.844 2.107 -1.534
O -2.367 0.877 -1.485
F -1.675 -1.891 2.899
C -0.115 -0.394 -0.381
N -0.086 0.816 -1.300
O 1.273 2.173 -2.554
C -2.258 -1.560 0.075
C 3.324 2.068 -0.592
H -0.273 0.726 1.330
C -2.021 -0.416 1.061
H -0.240 2.117 -3.197
C -1.304 1.213 -1.933
C 2.002 1.791 -0.383
C -2.336 -0.806 2.488
H -3.220 -1.461 -0.418
C -1.103 -1.476 -0.941
H -1.470 -1.212 -1.925
F -2.024 0.188 3.334
H 1.896 -0.537 0.445
H -2.656 0.440 0.828
C 2.585 2.137 1.700
S -0.178 -3.027 -1.145
C 1.075 -2.486 0.033
N -0.604 -0.148 0.944

Structure: O=C(O)N(C(=O)c1cscn1)[C@]12CCS[C@H]1C[C@@H](C(F)(F)F)N2